# Bonds broken and formed, computed (gas phase, 298.15 K, bond dissociation enthalpies in kcal/mol, machine-learned potential, ±0.6 kcal/mol)

CC(=O)C1CCCC(c2ccccc2)N1 + chlorine (ClCl) → hydrogen chloride (Cl) + CC(=O)C1CCCC(c2cccc(Cl)c2)N1: ΔH -30.3 kcal/mol
  broken: H-C in CC(=O)C1CCCC(c2ccccc2)N1 112.4, Cl-Cl in chlorine (ClCl) 57.8
  formed: H-Cl in hydrogen chloride (Cl) 103.0, C-Cl in CC(=O)C1CCCC(c2cccc(Cl)c2)N1 97.5

C=CCCC(C=C)SC + hydrogen ([H][H]) → C=CC(C)SC + propene (C=CC): ΔH -9.6 kcal/mol
  broken: C-C in C=CCCC(C=C)SC 75.3, H-H in hydrogen ([H][H]) 104.1
  formed: C-H in C=CC(C)SC 101.6, C-H in propene (C=CC) 87.4